Computed conformers (gas phase, atoms numbered as in the SMILES, hydrogens last, ±0.1 kcal/mol)

CC(C)[C@H]1[C@@H](C=O)N[C@@H](P(C)C)N1C#N:

conformer	shape	energy above the lowest (kcal/mol)
1	C1-C2-C4-C5 -155°; C4-C5-C6-O7 97°; N8-C9-P10-C11 -177°	0.00
2	C1-C2-C4-C5 67°; C4-C5-C6-O7 -106°; N8-C9-P10-C11 -176°	1.00
3	C1-C2-C4-C5 -63°; C4-C5-C6-O7 111°; N8-C9-P10-C11 -65°	1.21
4	C1-C2-C4-C5 -63°; C4-C5-C6-O7 112°; N8-C9-P10-C11 91°	1.45
5	C1-C2-C4-C5 77°; C4-C5-C6-O7 -116°; N8-C9-P10-C11 72°	2.47

O=CNN(Cc1nnc(F)o1)C[C@H]1CCc2nccnc21:

conformer	shape	energy above the lowest (kcal/mol)
1	O1-C2-N3-N4 -168°; C2-N3-N4-C5 -124°; N3-N4-C5-C6 -62°; N4-C5-C6-N7 6°; N3-N4-C12-C13 -75°	0.00
2	O1-C2-N3-N4 175°; C2-N3-N4-C5 119°; N3-N4-C5-C6 62°; N4-C5-C6-N7 -12°; N3-N4-C12-C13 67°	0.12
3	O1-C2-N3-N4 3°; C2-N3-N4-C5 125°; N3-N4-C5-C6 66°; N4-C5-C6-N7 -59°; N3-N4-C12-C13 69°; hydrogen bond N3-H···N7 2.28 Å	0.27
4	O1-C2-N3-N4 -5°; C2-N3-N4-C5 -93°; N3-N4-C5-C6 63°; N4-C5-C6-N7 -103°; N3-N4-C12-C13 -74°	0.30
5	O1-C2-N3-N4 6°; C2-N3-N4-C5 -151°; N3-N4-C5-C6 -69°; N4-C5-C6-N7 61°; N3-N4-C12-C13 -168°	1.68

NC[C@H]1CC[C@H](COc2ccccc2)O1:

conformer	shape	energy above the lowest (kcal/mol)
1	H16-N1-C2-C3 58°; N1-C2-C3-C4 -177°; C5-C6-C7-O8 -49°; C6-C7-O8-C9 -98°; C7-O8-C9-C10 16°	0.00
2	H16-N1-C2-C3 178°; N1-C2-C3-C4 180°; C5-C6-C7-O8 65°; C6-C7-O8-C9 180°; C7-O8-C9-C10 -1°	0.09
3	H16-N1-C2-C3 54°; N1-C2-C3-C4 -177°; C5-C6-C7-O8 -54°; C6-C7-O8-C9 -175°; C7-O8-C9-C10 177°	0.12
4	H16-N1-C2-C3 -65°; N1-C2-C3-C4 -171°; C5-C6-C7-O8 69°; C6-C7-O8-C9 -179°; C7-O8-C9-C10 -2°	0.32
5	H16-N1-C2-C3 -66°; N1-C2-C3-C4 -172°; C5-C6-C7-O8 -49°; C6-C7-O8-C9 -179°; C7-O8-C9-C10 179°	0.51

NC[C@H]1CC[C@@H](COc2ccccc2)O1:

conformer	shape	energy above the lowest (kcal/mol)
1	H16-N1-C2-C3 -69°; N1-C2-C3-C4 -60°; C5-C6-C7-O8 -71°; C6-C7-O8-C9 -180°; C7-O8-C9-C10 -1°	0.00
2	H16-N1-C2-C3 -53°; N1-C2-C3-C4 -52°; C5-C6-C7-O8 53°; C6-C7-O8-C9 175°; C7-O8-C9-C10 6°	0.01
3	H16-N1-C2-C3 -66°; N1-C2-C3-C4 -54°; C5-C6-C7-O8 -65°; C6-C7-O8-C9 178°; C7-O8-C9-C10 -179°	0.42
4	H16-N1-C2-C3 60°; N1-C2-C3-C4 180°; C5-C6-C7-O8 50°; C6-C7-O8-C9 177°; C7-O8-C9-C10 -179°	0.50
5	H16-N1-C2-C3 -62°; N1-C2-C3-C4 -177°; C5-C6-C7-O8 49°; C6-C7-O8-C9 179°; C7-O8-C9-C10 2°	0.61